Computed acidities (isolated molecules, 298.15 K, ±0.6 kcal/mol)

**NC(=O)CNC(=O)NCc1ccccc1**

ion formed: atom, deprotonation enthalpy (kcal/mol)
NC(=O)CNC(=O)[N-]Cc1ccccc1: N, 344.6
NC(=O)C[N-]C(=O)NCc1ccccc1: N, 345.0
[NH-]C(=O)CNC(=O)NCc1ccccc1: N, 349.6
NC(=O)[CH-]NC(=O)NCc1ccccc1: C, 359.5

**NCCNC(=O)NCC(=O)O**

NCCNC(=O)NCC(=O)[O-]: O, 330.2
NCCNC(=O)[N-]CC(=O)O: N, 340.2
NCC[N-]C(=O)NCC(=O)O: N, 341.2
NCCNC(=O)N[CH-]C(=O)O: C, 362.1